Tautomeric equilibria, computed (isolated molecules, 298.15 K, ±2 kJ/mol)

| tautomer A | tautomer B | ΔH (A to B) (kJ/mol) | ΔG (A to B) (kJ/mol) |
| --- | --- | --- | --- |
| C#Cc1cc(Cc2ccccc2)[nH]n1 | C#Cc1cc(Cc2ccccc2)n[nH]1 | -2.4 | -2.8 |
| CP(C)C(O)C(=O)CO | CP(C)C(=O)C(O)CO | 8.9 | 8.9 |
| CP(C)C(O)C(=O)CO | CP(C)C(O)=C(O)CO | 33.2 | 33.8 |
| CP(C)C(O)C(=O)CO | CP(C)C(O)C(O)=CO | 45.5 | 47.9 |
| CP(C)C(O)C(=O)CO | CP(C)C(O)C(O)C=O | 20.4 | 22.1 |
| CC(=O)c1cccc(C(=O)NCO)c1 | C=C(O)c1cccc(C(=O)NCO)c1 | 51.3 | 53.0 |
| CC(=O)c1cccc(C(=O)NCO)c1 | CC(=O)c1cccc(C(O)=NCO)c1 | 53.4 | 54.1 |
| CC(=O)c1cccc(C(=O)NCO)c1 | C=C(O)c1cccc(C(O)=NCO)c1 | 105.9 | 108.2 |
| CC(=O)OC1CCCC1C=O | C=C(O)OC1CCCC1=CO | 140.4 | 144.2 |
| CC(=O)OC1CCCC1C=O | C=C(O)OC1CCCC1C=O | 109.4 | 111.8 |
| CC(=O)OC1CCCC1C=O | CC(=O)OC1CCCC1=CO | 14.3 | 17.9 |
| CC(=O)Nc1cccc(-c2ccccc2)c1CN | CC(O)=Nc1cccc(-c2ccccc2)c1CN | 42.4 | 46.0 |
| CC(=O)Nc1cccc(-c2ccccc2)c1CN | C=C(O)Nc1cccc(-c2ccccc2)c1CN | 102.5 | 105.3 |
| C#Cc1cc(O)cc(Br)c1 | C#CC1=CC(=O)CC(Br)=C1 | 70.9 | 67.4 |
| O=C(Nc1ccc2nc[nH]c2c1)c1ccccc1 | OC(=Nc1ccc2[nH]cnc2c1)c1ccccc1 | 45.1 | 45.2 |
| O=C(Nc1ccc2nc[nH]c2c1)c1ccccc1 | OC(=Nc1ccc2nc[nH]c2c1)c1ccccc1 | 45.1 | 44.7 |
| O=C(Nc1ccc2nc[nH]c2c1)c1ccccc1 | O=C(Nc1ccc2[nH]cnc2c1)c1ccccc1 | 5.6 | 5.3 |
| COC(=O)CC(=O)CS | COC(O)=CC(O)=CS | 96.1 | 101.7 |
| COC(=O)CC(=O)CS | COC(=O)C=C(O)CS | -7.1 | -2.9 |
| COC(=O)CC(=O)CS | COC(=O)CC(O)C=S | 51.3 | 55.6 |
| COC(=O)CC(=O)CS | COC(O)=CC(O)C=S | 153.7 | 156.2 |
| O=CN1CCC(C(=O)O)CC1 | O=CN1CCC(=C(O)O)CC1 | 104.8 | 102.3 |
| NC(=O)C1CCC(=O)C(F)C1 | NC(=O)C1CC=C(O)C(F)C1 | 31.2 | 30.9 |
| NC(=O)C1CCC(=O)C(F)C1 | NC(=O)C1CCC(O)=C(F)C1 | 29.5 | 28.6 |
| NC(=O)C1CCC(=O)C(F)C1 | NC(O)=C1CC=C(O)C(F)C1 | 129.1 | 129.3 |
| NC(=O)C1CCC(=O)C(F)C1 | NC(O)=C1CCC(O)=C(F)C1 | 129.4 | 129.5 |
| C=CC(O)C(=O)OCOC | C=CC(O)=C(O)OCOC | 83.7 | 85.5 |
| C=CC(O)C(=O)OCOC | C=CC(=O)C(O)OCOC | 42.7 | 41.4 |